Reaction thermochemistry (computed, gas phase, 298.15 K, ±3 kJ/mol):

reaction: type; reaction enthalpy (kJ/mol); Gibbs energy of reaction (kJ/mol)
C=CCC1COOO1 + C=CC=C (1,3-butadiene) = C1=CCC(CC2COOO2)CC1: Diels-Alder reaction with 1,3-butadiene; -166; -103
CC(=O)CC1COOO1 + ClCl (chlorine) = O=C(CCl)CC1COOO1 + Cl (hydrogen chloride): chlorination of a saturated carbon; -98; -96
CC(=O)NC1COOO1 + O (water) = CC(=O)O (acetic acid) + NC1COOO1: hydrolysis of the C(=O)-N bond; 6; 2
CC(=O)OC1COOO1 + C (methane) = CC (ethane) + O=COC1COOO1: exchange of groups with methane; 45; 44